**Calculated proton affinities of CC(=O)NC1CCNC(Oc2cccc(CCO)c2)C1 (isolated molecules, 298.15 K, machine-learned potential, ±0.7 kcal/mol)**

ion formed	atom	proton affinity (kcal/mol)
CC(=O)NC1CC[NH2+]C(Oc2cccc(CCO)c2)C1	N	224.9
CC(=[OH+])NC1CCNC(Oc2cccc(CCO)c2)C1	O	213.0